# Reaction thermochemistry (calculated, isolated molecules, 298.15 K, ±3 kJ/mol)

reaction: reaction enthalpy (kJ/mol)
NC1CC(NO)CO1 + chlorine, ClCl ⇌ NC1(Cl)CC(NO)CO1 + hydrogen chloride, Cl: -148.5
NC1CC(NO)CO1 + chlorine, ClCl ⇌ NC1CC(Cl)(NO)CO1 + hydrogen chloride, Cl: -136.3